# Computed bond dissociation enthalpies (gas phase, 298.15 K, from a machine-learned potential, ±0.6 kcal/mol)

## Oc1ccc(CSc2ccccc2)cn1

bond: radicals formed | bond dissociation enthalpy (kcal/mol)
C-S: [CH2]c1ccc(O)nc1 + [S]c1ccccc1 | 56.5
C-H: Oc1ccc([CH]Sc2ccccc2)cn1 + [H] | 85.2
C-S: Oc1ccc(C[S])cn1 + [c]1ccccc1 | 89.0
O-H: [O]c1ccc(CSc2ccccc2)cn1 + [H] | 95.2
C-C: Oc1cc[c]cn1 + [CH2]Sc1ccccc1 | 98.4
C-H: Oc1ccc(CSc2ccccc2)[c]n1 + [H] | 108.8
C-H: Oc1ccc(CSc2c[c]ccc2)cn1 + [H] | 112.6
C-H: Oc1c[c]c(CSc2ccccc2)cn1 + [H] | 112.9
C-H: Oc1ccc(CSc2cc[c]cc2)cn1 + [H] | 112.9
C-H: Oc1ccc(CSc2[c]cccc2)cn1 + [H] | 113.3
C-H: Oc1[c]cc(CSc2ccccc2)cn1 + [H] | 114.6
C-O: [OH] + [c]1ccc(CSc2ccccc2)cn1 | 115.0

## Oc1ccc(O)c(O)c1

O-H: [O]c1ccc(O)cc1O + [H] | 75.3
O-H: [O]c1cc(O)ccc1O + [H] | 76.9
O-H: [O]c1ccc(O)c(O)c1 + [H] | 81.8
C-O: [OH] + Oc1c[c]ccc1O | 110.8
C-O: Oc1[c]ccc(O)c1 + [OH] | 112.0
C-O: Oc1[c]cc(O)cc1 + [OH] | 112.8
C-H: Oc1c[c]c(O)c(O)c1 + [H] | 113.4
C-H: Oc1[c]cc(O)c(O)c1 + [H] | 114.4
C-H: Oc1[c]c(O)c(O)cc1 + [H] | 115.0

## Oc1ccc2n[nH]cc2n1

O-H: [O]c1ccc2n[nH]cc2n1 + [H] | 94.0
N-H: Oc1ccc2c(n1)=C[N]N=2 + [H] | 97.9
C-H: Oc1c[c]c2n[nH]cc2n1 + [H] | 113.9
C-H: Oc1[c]cc2n[nH]cc2n1 + [H] | 114.7
C-O: [OH] + [c]1ccc2n[nH]cc2n1 | 115.0
C-H: Oc1ccc2n[nH][c]c2n1 + [H] | 120.8

## Oc1cccc(C=Nc2cccc3ncncc23)c1

O-H: [O]c1cccc(C=Nc2cccc3ncncc23)c1 + [H] | 88.9
C-N: [N]=Cc1cccc(O)c1 + [c]1cccc2ncncc12 | 94.3
C-H: Oc1cccc([C]=Nc2cccc3ncncc23)c1 + [H] | 99.6
C-H: Oc1cccc(C=Nc2cccc3ncn[c]c23)c1 + [H] | 106.2
C-H: Oc1cccc(C=Nc2cccc3n[c]ncc23)c1 + [H] | 108.6
C-C: Oc1c[c]ccc1 + [CH]=Nc1cccc2ncncc12 | 109.0
C-O: [OH] + [c]1cccc(C=Nc2cccc3ncncc23)c1 | 112.1
C-H: Oc1cccc(C=Nc2c[c]cc3ncncc23)c1 + [H] | 112.4
C-H: Oc1c[c]cc(C=Nc2cccc3ncncc23)c1 + [H] | 113.1
C-H: Oc1cccc(C=Nc2[c]ccc3ncncc23)c1 + [H] | 113.6
C-H: Oc1[c]ccc(C=Nc2cccc3ncncc23)c1 + [H] | 114.1
C-H: Oc1cc[c]c(C=Nc2cccc3ncncc23)c1 + [H] | 114.2
C-H: Oc1[c]c(C=Nc2cccc3ncncc23)ccc1 + [H] | 115.2
C-H: Oc1cccc(C=Nc2cc[c]c3ncncc23)c1 + [H] | 115.6

## Oc1cccc(CCl)c1OC(F)(F)F

C-Cl: [CH2]c1cccc(O)c1OC(F)(F)F + [Cl] | 70.6
C-O: [O]c1c(O)cccc1CCl + F[C](F)F | 70.9
C-H: Oc1cccc([CH]Cl)c1OC(F)(F)F + [H] | 86.4
O-H: [O]c1cccc(CCl)c1OC(F)(F)F + [H] | 89.8
C-C: Oc1ccc[c]c1OC(F)(F)F + [CH2]Cl | 101.0
C-O: Oc1[c]c(CCl)ccc1 + [O]C(F)(F)F | 110.2
C-O: [OH] + FC(F)(F)Oc1[c]cccc1CCl | 112.1
C-H: Oc1c[c]cc(CCl)c1OC(F)(F)F + [H] | 113.4
C-H: Oc1cc[c]c(CCl)c1OC(F)(F)F + [H] | 114.3
C-H: Oc1[c]ccc(CCl)c1OC(F)(F)F + [H] | 115.4
C-F: Oc1cccc(CCl)c1O[C](F)F + [F] | 127.6

## Oc1cccc(CNC2CCc3nnsc3N2)c1

C-N: [CH2]c1cccc(O)c1 + [NH]C1CCc2nnsc2N1 | 75.0
C-N: [NH]Cc1cccc(O)c1 + [CH]1CCc2nnsc2N1 | 81.7
C-H: Oc1cccc([CH]NC2CCc3nnsc3N2)c1 + [H] | 82.9
N-H: Oc1cccc(CNC2CCc3nnsc3[N]2)c1 + [H] | 86.9
C-H: Oc1cccc(CNC2C[CH]c3nnsc3N2)c1 + [H] | 87.4
O-H: [O]c1cccc(CNC2CCc3nnsc3N2)c1 + [H] | 89.0
C-H: Oc1cccc(CN[C]2CCc3nnsc3N2)c1 + [H] | 94.1
C-C: Oc1c[c]ccc1 + [CH2]NC1CCc2nnsc2N1 | 97.5
N-H: Oc1cccc(C[N]C2CCc3nnsc3N2)c1 + [H] | 98.6
C-H: Oc1cccc(CNC2[CH]Cc3nnsc3N2)c1 + [H] | 101.1
C-O: [OH] + [c]1cccc(CNC2CCc3nnsc3N2)c1 | 112.6
C-H: Oc1c[c]cc(CNC2CCc3nnsc3N2)c1 + [H] | 112.7
C-H: Oc1[c]c(CNC2CCc3nnsc3N2)ccc1 + [H] | 113.4
C-H: Oc1cc[c]c(CNC2CCc3nnsc3N2)c1 + [H] | 113.7
C-H: Oc1[c]ccc(CNC2CCc3nnsc3N2)c1 + [H] | 114.4